**Calculated heats of reaction (isolated molecules, 298.15 K, machine-learned potential, ±3 kJ/mol)**

reaction	type	heat of reaction (kJ/mol)
CSCC(=O)N(C)CCN + water, O = CNCCN + CSCC(=O)O	hydrolysis of the C(=O)-N bond	34
CSCC(=O)N(C)CCN + hydrogen peroxide, OO = CN(CCN)C(=O)CS(C)=O + water, O	oxidation of the sulfur atom with hydrogen peroxide	-227
CSCC(=O)N(C)CCc1ccccc1 + chlorine, ClCl = CSCC(=O)N(C)CC(Cl)c1ccccc1 + hydrogen chloride, Cl	chlorination of a saturated carbon	-126
CSCC(=O)N(C)CCc1ccccc1 + methane, C = ethylbenzene, CCc1ccccc1 + CSCC(=O)N(C)C	exchange of groups with methane	26
CSCC(=O)N(C)CNC(C)=O + chlorine, ClCl = CSC(Cl)C(=O)N(C)CNC(C)=O + hydrogen chloride, Cl	chlorination of a saturated carbon	-104
CSCC(=O)N(C)CNC(C)=O + hydrogen peroxide, OO = CC(=O)NCN(C)C(=O)CS(C)=O + water, O	oxidation of the sulfur atom with hydrogen peroxide	-233
CSCC(=O)N(C)CS + water, O = CNCS + CSCC(=O)O	hydrolysis of the C(=O)-N bond	29
CSCC(=O)N(C)CS + methane, C = CC(=O)N(C)CS + dimethyl sulfide, CSC	exchange of groups with methane	13
CSCC(=O)N(C)CS(C)(=O)=O + chlorine, ClCl = CSC(Cl)C(=O)N(C)CS(C)(=O)=O + hydrogen chloride, Cl	chlorination of a saturated carbon	-103
CSCC(=O)N(C)CSC + chlorine, ClCl = CSCC(=O)N(C)CSCCl + hydrogen chloride, Cl	chlorination of a saturated carbon	-110
CSCC(=O)N(C)CSC + methane, C = dimethyl sulfide, CSC + CSCN(C)C(C)=O	exchange of groups with methane	14
CSCC(=O)N(C)Cc1ccc(F)cc1 + chlorine, ClCl = CN(Cc1ccc(F)cc1)C(=O)CSCCl + hydrogen chloride, Cl	chlorination of a saturated carbon	-114
CSCC(=O)N(C)Cc1ccc(F)cc1 + chlorine, ClCl = CSCC(=O)N(C)Cc1ccc(F)cc1Cl + hydrogen chloride, Cl	chlorination of the aromatic ring	-121
CSCN(C)C(=O)CB(O)O + methane, C = CCB(O)O + CSCN(C)C=O	exchange of groups with methane	47
CSCN(C)C(=O)CB(O)O + hydrogen peroxide, OO = CN(CS(C)=O)C(=O)CB(O)O + water, O	oxidation of the sulfur atom with hydrogen peroxide	-230
CSCN(C)C(=O)CBr + hydrogen peroxide, OO = CN(CS(C)=O)C(=O)CBr + water, O	oxidation of the sulfur atom with hydrogen peroxide	-217
CSCN(C)C(=O)CBr + chlorine, ClCl = CSCN(CCl)C(=O)CBr + hydrogen chloride, Cl	chlorination of a saturated carbon	-128
CSCN(C)C(=O)CC(C)(C)C + chlorine, ClCl = CSCN(C)C(=O)C(Cl)C(C)(C)C + hydrogen chloride, Cl	chlorination of a saturated carbon	-114
CSCN(C)C(=O)CC(C)(C)C + hydrogen peroxide, OO = CN(CS(C)=O)C(=O)CC(C)(C)C + water, O	oxidation of the sulfur atom with hydrogen peroxide	-219
CSCN(C)C(=O)CC(C)=O + methane, C = acetaldehyde, CC=O + CCC(=O)N(C)CSC	exchange of groups with methane	38
CSCN(C)C(=O)CC(C)=O + hydrogen peroxide, OO = CC(=O)CC(=O)N(C)CS(C)=O + water, O	oxidation of the sulfur atom with hydrogen peroxide	-219
CSCN(C)C(=O)CC=O + hydrogen, [H][H] = CSCN(C)C(=O)CCO	hydrogenation of the C=O bond	-88
CSCN(C)C(=O)CC=O + methane, C = acetaldehyde, CC=O + CSCN(C)C(C)=O	exchange of groups with methane	4